## Electron affinities of radicals, calculated (isolated molecules, 298.15 K, ±2 kJ/mol)

radical                             anion                                electron affinity (kJ/mol)
C=Cc1ccc(C(C)CC[NH])c(C)c1          C=Cc1ccc(C(C)CC[NH-])c(C)c1          102
C=Cc1cc2cccc(C([O])=O)c2[nH]1       C=Cc1cc2cccc(C(=O)[O-])c2[nH]1       381
C=CC1=Cc2cccc(C(=O)O)c2[N]1         C=Cc1cc2cccc(C(=O)O)c2[n-]1          344
[CH2]C(=O)Nc1csnn1                  [CH2-]C(=O)Nc1csnn1                  212
CC(=O)[N]c1csnn1                    CC(=O)[N-]c1csnn1                    308
N#CC1=C[N]C(C2CC2)=N1               N#Cc1c[n-]c(C2CC2)n1                 316
[NH][SiH2]CCCO                      [NH-][SiH2]CCCO                      257
O=C[C]1CCC(CO)C1                    O=C[C-]1CCC(CO)C1                    176
[C]#Cc1cocc1SC                      [C-]#Cc1cocc1SC                      314
[O]Cc1ccc2nc([N+](=O)[O-])[nH]c2c1  O=[N+]([O-])c1nc2ccc(C[O-])cc2[nH]1  256
O=[N+]([O-])C1=Nc2ccc(CO)cc2[N]1    O=[N+]([O-])c1nc2ccc(CO)cc2[n-]1     395
CC(C)C([O])=CC(=O)CCN               CC(C)C([O-])=CC(=O)CCN               285
CC(C)C(O)=CC(=O)[CH]CN              CC(C)C(O)=CC(=O)[CH-]CN              228
C[N]c1ccc(N(C)C)cc1                 C[N-]c1ccc(N(C)C)cc1                 131